Calculated positions (Å) and forces (eV/Å, ±0.009), one bond to hydrogen stretched or pressed. Atoms in the order of the SMILES, hydrogens last

molecule,bond,relaxed length (Å),length (Å),"force on H, away from its neighbour (eV/Å)",energy above the relaxed shape (eV)
C=C/C=C(\C)C(=O)F,C1–H10,1.080,1.403,-4.839,1.058
C=C[C@@H](C#N)O/C=C/CN,C8–H16,1.084,1.407,-4.730,1.036
COc1ccc(/C=C(/C)P(C)C)cc1,C7–H20,1.089,1.415,-4.452,0.996
CN(C)/C=C\[C@@H]1C[C@H]1Br,C4–H16,1.082,0.953,6.615,0.378
C=C[C@@H](CF)N/C=C/Cc1ccccc1,C14–H30,1.082,1.297,-4.159,0.551
CC[C@@H]1O[C@H]1[C@@H]1CO1,C6–H16,1.085,0.997,3.817,0.152
C=C(C)/C=C/C=C\C=C\c1ccc(F)cc1,C15–H30,1.082,0.995,3.864,0.151

C=C/C=C(\C)C(=O)F:

Positions:
C1 0.439 2.761 -0.323
C2 -0.158 1.582 -0.101
C3 0.578 0.335 -0.138
C4 0.066 -0.895 0.066
C5 -1.362 -1.226 0.370
C6 0.949 -2.072 -0.008
O7 0.632 -3.205 0.152
F8 2.237 -1.770 -0.288
H9 1.496 2.818 -0.541
H10 -0.283 3.964 -0.287
H11 -1.218 1.556 0.113
H12 1.637 0.414 -0.351
H13 -1.982 -0.338 0.417
H14 -1.764 -1.893 -0.392
H15 -1.434 -1.754 1.319

Forces:
C1 -2.267 3.550 0.127
C2 -0.312 0.308 0.037
C3 0.124 0.032 -0.022
C4 -0.054 -0.005 0.004
C5 0.010 -0.015 -0.007
C6 0.015 -0.025 0.004
O7 0.000 0.032 -0.004
F8 0.003 0.002 0.000
H9 -0.035 0.280 -0.014
H10 2.494 -4.145 -0.124
H11 0.031 -0.021 -0.005
H12 -0.004 -0.008 -0.002
H13 -0.008 0.016 -0.002
H14 -0.001 0.002 0.000
H15 0.005 -0.003 0.008

C=C[C@@H](C#N)O/C=C/CN:

Positions:
C1 3.220 -0.880 -1.981
C2 2.777 -0.358 -0.842
C3 1.342 -0.044 -0.540
C4 0.440 -0.456 -1.634
N5 -0.253 -0.774 -2.503
O6 1.012 -0.702 0.667
C7 -0.151 -0.320 1.277
C8 -1.052 0.568 0.858
C9 -2.300 0.839 1.649
N10 -3.543 0.456 0.981
H11 2.549 -1.136 -2.790
H12 4.274 -1.064 -2.125
H13 3.454 -0.114 -0.035
H14 1.222 1.037 -0.404
H15 -0.268 -0.860 2.206
H16 -0.919 1.237 -0.373
H17 -2.371 1.899 1.889
H18 -2.245 0.307 2.599
H19 -3.477 -0.503 0.664
H20 -3.679 1.018 0.151

Forces:
C1 0.022 -0.016 -0.024
C2 0.011 -0.024 0.009
C3 0.046 0.006 -0.023
C4 -0.011 -0.017 -0.043
N5 0.036 0.003 0.016
O6 -0.020 -0.014 0.044
C7 0.215 0.123 -0.409
C8 0.271 1.977 -3.421
C9 -0.082 0.196 -0.370
N10 -0.004 0.008 0.067
H11 0.000 0.001 0.009
H12 -0.015 0.009 0.002
H13 0.005 0.008 0.009
H14 0.004 -0.024 -0.003
H15 -0.066 0.040 -0.010
H16 -0.505 -2.229 4.142
H17 0.002 0.005 0.007
H18 0.062 -0.046 0.005
H19 0.005 -0.012 -0.005
H20 0.022 0.007 0.000

COc1ccc(/C=C(/C)P(C)C)cc1:

Positions:
C1 1.109 -4.328 2.375
O2 1.978 -3.621 1.513
C3 1.427 -2.637 0.756
C4 2.304 -1.959 -0.093
C5 1.835 -0.943 -0.903
C6 0.488 -0.556 -0.884
C7 0.022 0.526 -1.767
C8 -0.843 1.520 -1.491
C9 -1.277 2.437 -2.604
P10 -1.629 1.777 0.148
C11 -1.957 3.587 0.092
C12 -0.165 1.840 1.263
C13 -0.376 -1.259 -0.049
C14 0.079 -2.289 0.773
H15 0.651 -3.663 3.109
H16 0.326 -4.841 1.812
H17 1.725 -5.061 2.885
H18 3.344 -2.250 -0.101
H19 2.523 -0.425 -1.559
H20 0.559 0.493 -3.076
H21 -0.829 2.127 -3.546
H22 -0.998 3.473 -2.412
H23 -2.362 2.415 -2.724
H24 -1.071 4.167 -0.166
H25 -2.756 3.816 -0.609
H26 -2.291 3.883 1.086
H27 -0.495 2.246 2.219
H28 0.615 2.480 0.851
H29 0.241 0.846 1.434
H30 -1.428 -1.004 -0.035
H31 -0.624 -2.809 1.405

Forces:
C1 -0.019 -0.018 -0.024
O2 -0.007 0.004 0.002
C3 -0.043 0.003 0.013
C4 0.019 0.014 0.001
C5 0.019 0.018 0.032
C6 0.179 -0.001 -0.346
C7 1.347 -0.070 -3.327
C8 0.278 -0.100 -0.540
C9 -0.094 0.071 0.023
P10 0.018 -0.022 0.067
C11 0.024 -0.005 -0.015
C12 0.006 -0.005 -0.020
C13 -0.076 0.025 -0.040
C14 0.048 0.002 0.003
H15 0.002 0.001 -0.005
H16 0.017 0.014 0.017
H17 0.001 -0.003 0.009
H18 0.001 0.002 -0.002
H19 -0.015 -0.008 -0.023
H20 -1.685 0.091 4.120
H21 0.013 -0.028 0.019
H22 0.000 0.003 0.012
H23 0.000 0.010 0.008
H24 -0.008 0.004 0.004
H25 -0.001 -0.001 -0.006
H26 -0.004 -0.010 0.001
H27 -0.008 0.007 0.009
H28 -0.001 -0.003 0.007
H29 -0.004 0.003 0.001
H30 0.003 -0.004 0.000
H31 -0.011 0.003 0.000

CN(C)/C=C\[C@@H]1C[C@H]1Br:

Positions:
C1 2.654 0.364 1.344
N2 1.421 -0.023 0.684
C3 1.573 -0.160 -0.751
C4 0.277 0.564 1.191
C5 -0.953 0.705 0.659
C6 -1.462 0.245 -0.659
C7 -2.920 -0.132 -0.774
C8 -1.872 -1.191 -0.816
Br9 -1.527 -2.091 -2.469
H10 3.014 1.345 1.011
H11 3.425 -0.374 1.128
H12 2.502 0.394 2.420
H13 0.744 -0.709 -1.182
H14 2.486 -0.717 -0.950
H15 1.650 0.817 -1.245
H16 0.395 0.884 2.081
H17 -1.679 1.174 1.312
H18 -1.045 0.693 -1.551
H19 -3.525 -0.076 0.120
H20 -3.427 0.101 -1.697
H21 -1.749 -1.856 0.023

Forces:
C1 -0.012 -0.002 -0.004
N2 -0.034 -0.052 -0.158
C3 0.043 0.004 0.049
C4 -0.793 -2.147 -5.958
C5 0.034 -0.050 -0.104
C6 -0.024 0.014 0.019
C7 -0.010 0.011 -0.012
C8 0.002 -0.011 -0.011
Br9 -0.003 0.008 0.006
H10 0.003 0.011 0.002
H11 -0.008 0.008 0.008
H12 -0.003 0.008 0.015
H13 -0.021 -0.019 -0.007
H14 0.009 -0.010 -0.015
H15 -0.005 0.006 -0.013
H16 0.816 2.228 6.175
H17 -0.002 -0.004 0.014
H18 0.006 0.003 -0.008
H19 -0.001 0.000 0.000
H20 -0.002 -0.005 -0.001
H21 0.004 -0.002 0.004

C=C[C@@H](CF)N/C=C/Cc1ccccc1:

Positions:
C1 2.003 1.280 -1.223
C2 0.942 1.555 -1.978
C3 -0.179 2.466 -1.556
C4 -0.282 3.670 -2.466
F5 -0.623 3.246 -3.749
N6 -1.475 1.814 -1.539
C7 -1.732 0.792 -0.631
C8 -1.053 0.511 0.488
C9 -1.474 -0.571 1.433
C10 -0.435 -1.654 1.628
C11 -0.335 -2.317 2.852
C12 0.589 -3.339 3.040
C13 1.435 -3.711 2.000
C14 1.348 -3.053 0.778
C15 0.422 -2.032 0.595
H16 2.787 0.621 -1.567
H17 2.114 1.705 -0.234
H18 0.841 1.110 -2.963
H19 0.027 2.848 -0.552
H20 -1.069 4.342 -2.126
H21 0.670 4.194 -2.533
H22 -1.834 1.638 -2.463
H23 -2.620 0.219 -0.872
H24 -0.151 1.054 0.737
H25 -2.398 -1.026 1.065
H26 -1.711 -0.148 2.413
H27 -0.987 -2.026 3.667
H28 0.651 -3.839 3.996
H29 2.157 -4.503 2.144
H30 2.137 -3.391 -0.195
H31 0.365 -1.514 -0.353

Forces:
C1 0.004 -0.013 -0.002
C2 0.003 -0.018 -0.038
C3 -0.012 -0.003 0.007
C4 -0.010 0.037 -0.014
F5 0.005 -0.001 0.008
N6 -0.005 -0.009 0.014
C7 0.006 -0.010 0.029
C8 -0.041 -0.001 -0.039
C9 0.016 0.022 -0.028
C10 0.007 -0.049 0.080
C11 0.007 -0.017 0.036
C12 -0.061 0.086 -0.042
C13 0.197 -0.135 -0.150
C14 2.238 -0.959 -2.758
C15 0.141 -0.021 -0.248
H16 -0.005 0.000 -0.001
H17 0.003 0.007 0.013
H18 0.003 0.013 0.023
H19 0.001 -0.003 0.003
H20 0.008 -0.012 -0.004
H21 0.000 -0.006 0.000
H22 0.001 -0.002 -0.010
H23 0.011 0.009 0.000
H24 0.021 0.011 0.008
H25 -0.007 -0.006 -0.004
H26 0.002 -0.009 0.007
H27 0.003 -0.003 -0.014
H28 0.013 -0.007 -0.009
H29 -0.012 0.012 0.004
H30 -2.528 1.084 3.120
H31 -0.011 0.004 0.009

CC[C@@H]1O[C@H]1[C@@H]1CO1:

Positions:
C1 -1.166 0.800 2.662
C2 -0.866 -0.274 1.624
C3 0.111 0.211 0.597
O4 -0.411 1.128 -0.379
C5 0.017 -0.168 -0.810
C6 1.214 -0.176 -1.686
C7 1.114 -0.592 -3.082
O8 1.654 -1.473 -2.092
H9 -0.261 1.091 3.194
H10 -1.576 1.686 2.181
H11 -1.886 0.445 3.396
H12 -0.453 -1.164 2.103
H13 -1.782 -0.574 1.114
H14 1.090 0.500 0.969
H15 -0.781 -0.839 -1.112
H16 1.940 0.455 -1.422
H17 1.832 -0.222 -3.802
H18 0.149 -0.887 -3.475

Forces:
C1 0.006 -0.007 -0.030
C2 0.001 -0.006 -0.003
C3 -0.011 0.002 -0.014
O4 0.005 0.017 0.003
C5 -0.048 -0.063 -0.036
C6 -2.752 -2.253 -0.929
C7 -0.013 -0.029 -0.005
O8 0.023 -0.058 -0.038
H9 0.009 0.005 0.006
H10 0.000 0.001 0.006
H11 -0.015 -0.003 0.014
H12 0.002 0.002 0.008
H13 0.002 0.004 0.002
H14 0.006 0.007 0.008
H15 -0.012 -0.002 0.010
H16 2.809 2.385 0.995
H17 -0.006 0.000 0.005
H18 -0.006 -0.001 -0.003

C=C(C)/C=C/C=C\C=C\c1ccc(F)cc1:

Positions:
C1 -2.647 2.308 4.640
C2 -1.891 1.802 3.651
C3 -0.405 1.652 3.800
C4 -2.518 1.381 2.407
C5 -1.867 0.859 1.347
C6 -2.549 0.454 0.139
C7 -1.974 -0.090 -0.959
C8 -0.568 -0.368 -1.134
C9 -0.078 -0.925 -2.259
C10 1.319 -1.250 -2.537
C11 1.631 -1.950 -3.707
C12 2.939 -2.295 -4.022
C13 3.944 -1.925 -3.150
F14 5.214 -2.248 -3.442
C15 3.683 -1.225 -1.984
C16 2.372 -0.891 -1.685
H17 -3.716 2.410 4.527
H18 -2.209 2.627 5.576
H19 0.122 2.222 3.035
H20 -0.107 0.609 3.693
H21 -0.080 2.005 4.776
H22 -3.595 1.502 2.347
H23 -0.793 0.734 1.398
H24 -3.622 0.601 0.128
H25 -2.617 -0.348 -1.792
H26 0.104 -0.122 -0.323
H27 -0.780 -1.175 -3.049
H28 0.832 -2.233 -4.380
H29 3.182 -2.837 -4.924
H30 4.435 -0.971 -1.384
H31 2.171 -0.337 -0.780

Forces:
C1 0.065 -0.008 -0.002
C2 -0.023 0.003 0.027
C3 -0.005 0.027 0.021
C4 -0.016 -0.003 -0.003
C5 -0.001 0.003 -0.008
C6 0.008 -0.009 0.018
C7 -0.012 0.000 -0.014
C8 0.003 -0.002 -0.012
C9 -0.010 -0.013 -0.014
C10 -0.030 0.025 0.023
C11 -0.002 -0.012 -0.024
C12 0.032 -0.015 -0.030
C13 -0.124 -0.017 -0.056
F14 0.011 0.004 0.010
C15 -2.778 -0.955 -2.243
C16 -0.017 -0.039 -0.061
H17 -0.035 0.004 -0.008
H18 -0.006 -0.005 -0.012
H19 0.005 0.007 -0.008
H20 0.005 -0.017 0.001
H21 -0.004 -0.009 -0.017
H22 0.008 0.005 0.001
H23 -0.003 -0.004 0.001
H24 -0.003 0.005 0.000
H25 0.010 0.003 0.007
H26 0.003 0.000 0.001
H27 0.010 0.003 0.015
H28 0.012 0.006 0.011
H29 -0.008 0.006 0.011
H30 2.904 0.998 2.345
H31 0.000 0.009 0.014